## Computed conformers (isolated molecules, atoms numbered as in the SMILES, hydrogens last, ±0.004 eV)

### CCO[C@H](OC)S[C@]12CC[C@H](NC)[C@@H]1[C@H](N(C)C)[C@@H](NN)N2

| conformer | shape | ΔE (eV) |
| --- | --- | --- |
| 1 | C1-C2-O3-C4 -167°; C2-O3-C4-O5 -64°; O3-C4-O5-C6 162°; O3-C4-S7-C8 -80°; C4-S7-C8-C9 -82°; hydrogen bond N12-H···N16 2.23 Å; hydrogen bond N21-H···N22 2.29 Å; hydrogen bond N22-H···O3 2.12 Å | 0.000 |
| 2 | C1-C2-O3-C4 179°; C2-O3-C4-O5 -168°; O3-C4-O5-C6 63°; O3-C4-S7-C8 79°; C4-S7-C8-C9 -55° | 0.020 |
| 3 | C1-C2-O3-C4 -177°; C2-O3-C4-O5 -161°; O3-C4-O5-C6 66°; O3-C4-S7-C8 -145°; C4-S7-C8-C9 -54° | 0.099 |
| 4 | C1-C2-O3-C4 98°; C2-O3-C4-O5 -66°; O3-C4-O5-C6 -65°; O3-C4-S7-C8 -161°; C4-S7-C8-C9 -75°; hydrogen bond N12-H···N16 2.22 Å | 0.210 |
| 5 | C1-C2-O3-C4 -176°; C2-O3-C4-O5 62°; O3-C4-O5-C6 58°; O3-C4-S7-C8 -145°; C4-S7-C8-C9 154° | 0.225 |

### CCO[C@H](OC)S[C@]12CC[C@@H](NC)[C@@H]1[C@@H](N(C)C)[C@@H](NN)N2

| conformer | shape | ΔE (eV) |
| --- | --- | --- |
| 1 | C1-C2-O3-C4 -173°; C2-O3-C4-O5 -66°; O3-C4-O5-C6 170°; O3-C4-S7-C8 46°; C4-S7-C8-C9 -94°; hydrogen bond N21-H···N22 2.23 Å; hydrogen bond N22-H···O5 2.20 Å | 0.000 |
| 2 | C1-C2-O3-C4 -86°; C2-O3-C4-O5 -75°; O3-C4-O5-C6 161°; O3-C4-S7-C8 -64°; C4-S7-C8-C9 -65°; hydrogen bond N22-H···O3 2.15 Å | 0.091 |
| 3 | C1-C2-O3-C4 -179°; C2-O3-C4-O5 -157°; O3-C4-O5-C6 -55°; O3-C4-S7-C8 -147°; C4-S7-C8-C9 -74°; hydrogen bond N20-H···N16 2.22 Å | 0.159 |
| 4 | C1-C2-O3-C4 -172°; C2-O3-C4-O5 -67°; O3-C4-O5-C6 -56°; O3-C4-S7-C8 -64°; C4-S7-C8-C9 27° | 0.192 |
| 5 | C1-C2-O3-C4 -85°; C2-O3-C4-O5 -71°; O3-C4-O5-C6 165°; O3-C4-S7-C8 82°; C4-S7-C8-C9 -50°; hydrogen bond N21-H···N16 2.27 Å | 0.301 |

### CC(=O)/N=C/c1cccs1

| conformer | shape | ΔE (eV) |
| --- | --- | --- |
| 1 | C1-C2-N4-C5 -147°; N4-C5-C6-C7 180° | 0.000 |
| 2 | C1-C2-N4-C5 -179°; N4-C5-C6-C7 180° | 0.020 |
| 3 | C1-C2-N4-C5 -145°; N4-C5-C6-C7 1° | 0.065 |
| 4 | C1-C2-N4-C5 180°; N4-C5-C6-C7 0° | 0.088 |

### CC(=O)/N=C\c1cccs1

| conformer | shape | ΔE (eV) |
| --- | --- | --- |
| 1 | C1-C2-N4-C5 -101°; N4-C5-C6-C7 169° | 0.000 |
| 2 | C1-C2-N4-C5 -94°; N4-C5-C6-C7 -15° | 0.009 |

### C#CCOC(=O)NCC(C)=O

| conformer | shape | ΔE (eV) |
| --- | --- | --- |
| 1 | C2-C3-O4-C5 -83°; C3-O4-C5-O6 -6°; O4-C5-N7-C8 180°; C5-N7-C8-C9 179°; N7-C8-C9-C10 179° | 0.000 |
| 2 | C2-C3-O4-C5 180°; C3-O4-C5-O6 0°; O4-C5-N7-C8 180°; C5-N7-C8-C9 180°; N7-C8-C9-C10 -180° | 0.001 |
| 3 | C2-C3-O4-C5 179°; C3-O4-C5-O6 1°; O4-C5-N7-C8 165°; C5-N7-C8-C9 -83°; N7-C8-C9-C10 170° | 0.041 |
| 4 | C2-C3-O4-C5 180°; C3-O4-C5-O6 0°; O4-C5-N7-C8 0°; C5-N7-C8-C9 180°; N7-C8-C9-C10 180° | 0.057 |

### CSCNS(=O)(=O)c1cc(S(N)(=O)=O)c2ncnnc2c1

| conformer | shape | ΔE (eV) |
| --- | --- | --- |
| 1 | C1-S2-C3-N4 65°; S2-C3-N4-S5 -160°; C3-N4-S5-O6 -165°; N4-S5-C8-C9 61°; C9-C10-S11-N12 127° | 0.000 |
| 2 | C1-S2-C3-N4 -68°; S2-C3-N4-S5 154°; C3-N4-S5-O6 -44°; N4-S5-C8-C9 -78°; C9-C10-S11-N12 -125° | 0.003 |
| 3 | C1-S2-C3-N4 69°; S2-C3-N4-S5 -145°; C3-N4-S5-O6 -147°; N4-S5-C8-C9 -72°; C9-C10-S11-N12 -126° | 0.008 |
| 4 | C1-S2-C3-N4 -67°; S2-C3-N4-S5 159°; C3-N4-S5-O6 -44°; N4-S5-C8-C9 -78°; C9-C10-S11-N12 126° | 0.015 |
| 5 | C1-S2-C3-N4 167°; S2-C3-N4-S5 88°; C3-N4-S5-O6 179°; N4-S5-C8-C9 -71°; C9-C10-S11-N12 -125° | 0.044 |